Reaction energies, computed (isolated molecules, 298.15 K, ±3 kJ/mol)

reaction: reaction enthalpy (kJ/mol)
CCOC(=O)C(N)CO + C -> CCOC(C)=O + NCCO: 19.8
CCOC(=O)C(N)CO + O -> CCO + NC(CO)C(=O)O: 19.9
CCOC(=O)C(N)N + ClCl -> CCOC(=O)C(N)(N)Cl + Cl: -146.4
CCOC(=O)C(N)N + O -> CCO + NC(N)C(=O)O: 14.6
CCOC(=O)C(N)NC(C)=O + O -> CC(=O)O + CCOC(=O)C(N)N: 16.1
CCOC(=O)C(N)NC(C)=O + ClCl -> CCOC(=O)C(N)NC(=O)CCl + Cl: -115.7